# Enthalpies of isomers of C5H12BNO3, calculated (isolated molecules, 298.15 K, machine-learned potential, ±0.02 eV)

isomer: ΔH relative to the lowest isomer listed (eV)
CN(C)/C=C/[C@H](O)B(O)O: 1.589
C=C(C)C[C@](N)(O)B(O)O: 0.987
CC(=O)CC[C@H](N)B(O)O: 0.699
C=C(C)[C@](N)(O)CB(O)O: 0.662
C=CC[C@](N)(O)CB(O)O: 0.662
CCN(C)C(=O)CB(O)O: 0.000